Conformers (calculated, gas phase, atoms numbered as in the SMILES, hydrogens last, ±0.1 kcal/mol):

C#CCc1cccc(C(=O)O)c1

conformer,shape,relative energy (kcal/mol)
1,C2-C3-C4-C5 -89°; C7-C8-C9-O10 180°; C8-C9-O11-H19 180°,0.00
2,C2-C3-C4-C5 -89°; C7-C8-C9-O10 1°; C8-C9-O11-H19 -180°,0.01
3,C2-C3-C4-C5 -175°; C7-C8-C9-O10 -18°; C8-C9-O11-H19 -6°,4.93
4,C2-C3-C4-C5 3°; C7-C8-C9-O10 -159°; C8-C9-O11-H19 7°,5.20
5,C2-C3-C4-C5 -84°; C7-C8-C9-O10 -158°; C8-C9-O11-H19 7°,5.89

CC(=O)OC=C=Cc1ccc(F)cc1

conformer,shape,relative energy (kcal/mol)
1,C1-C2-O4-C5 179°; C2-O4-C5-C6 -180°; C6-C7-C8-C9 1°,0.00
2,C1-C2-O4-C5 -178°; C2-O4-C5-C6 -178°; C6-C7-C8-C9 0°,0.02

O=C1OC[C@H](B(O)O)[C@@H]1CF

conformer,shape,relative energy (kcal/mol)
1,C4-C5-B6-O7 45°; C5-B6-O7-H15 179°; C5-B6-O8-H16 5°; C5-C9-C10-F11 80°,0.00
2,C4-C5-B6-O7 19°; C5-B6-O7-H15 179°; C5-B6-O8-H16 -179°; C5-C9-C10-F11 -43°,2.54
3,C4-C5-B6-O7 -29°; C5-B6-O7-H15 -176°; C5-B6-O8-H16 176°; C5-C9-C10-F11 68°,2.82

FC(F)[C@H]1C[C@H]1CC(F)(F)F

conformer,shape,relative energy (kcal/mol)
1,F1-C2-C4-C5 88°; C5-C6-C7-C8 155°; C6-C7-C8-F9 57°,0.00
2,F1-C2-C4-C5 -140°; C5-C6-C7-C8 -87°; C6-C7-C8-F9 62°,0.39
3,F1-C2-C4-C5 -30°; C5-C6-C7-C8 170°; C6-C7-C8-F9 60°,1.75
4,F1-C2-C4-C5 -9°; C5-C6-C7-C8 44°; C6-C7-C8-F9 -173°,8.06

FC(F)[C@H]1C[C@@H]1CC(F)(F)F

conformer,shape,relative energy (kcal/mol)
1,F1-C2-C4-C5 82°; C5-C6-C7-C8 -154°; C6-C7-C8-F9 180°,0.00
2,F1-C2-C4-C5 -154°; C5-C6-C7-C8 84°; C6-C7-C8-F9 58°,0.40
3,F1-C2-C4-C5 -152°; C5-C6-C7-C8 -57°; C6-C7-C8-F9 -66°,2.55

OCC[C@H]1COCC[C@@H](Br)C1

conformer,shape,relative energy (kcal/mol)
1,H12-O1-C2-C3 -69°; O1-C2-C3-C4 -61°; C2-C3-C4-C5 160°,0.00
2,H12-O1-C2-C3 67°; O1-C2-C3-C4 55°; C2-C3-C4-C5 56°,0.29
3,H12-O1-C2-C3 -177°; O1-C2-C3-C4 178°; C2-C3-C4-C5 160°,0.66
4,H12-O1-C2-C3 176°; O1-C2-C3-C4 58°; C2-C3-C4-C5 -77°,1.05
5,H12-O1-C2-C3 -176°; O1-C2-C3-C4 -71°; C2-C3-C4-C5 64°,1.10